**Computed conformers (isolated molecules, atoms numbered as in the SMILES, hydrogens last, ±0.4 kJ/mol)**

O=C/C=C\C=C\CCO

conformer  shape                                                                                         ΔE (kJ/mol)
1          O1-C2-C3-C4 180°; C3-C4-C5-C6 -180°; C5-C6-C7-C8 -122°; C6-C7-C8-O9 -63°; C7-C8-O9-H19 177°   0.00
2          O1-C2-C3-C4 0°; C3-C4-C5-C6 179°; C5-C6-C7-C8 -109°; C6-C7-C8-O9 65°; C7-C8-O9-H19 -50°       0.08
3          O1-C2-C3-C4 -180°; C3-C4-C5-C6 -179°; C5-C6-C7-C8 -115°; C6-C7-C8-O9 65°; C7-C8-O9-H19 -179°  2.59
4          O1-C2-C3-C4 179°; C3-C4-C5-C6 -179°; C5-C6-C7-C8 117°; C6-C7-C8-O9 175°; C7-C8-O9-H19 67°     2.84
5          O1-C2-C3-C4 4°; C3-C4-C5-C6 -178°; C5-C6-C7-C8 -11°; C6-C7-C8-O9 -68°; C7-C8-O9-H19 67°       2.94

O=C/C=C/C=C\Oc1ccccc1

conformer  shape                                                                    ΔE (kJ/mol)
1          O1-C2-C3-C4 180°; C3-C4-C5-C6 178°; C5-C6-O7-C8 157°; C6-O7-C8-C9 -34°   0.00
2          O1-C2-C3-C4 -180°; C3-C4-C5-C6 2°; C5-C6-O7-C8 164°; C6-O7-C8-C9 145°    8.30
3          O1-C2-C3-C4 0°; C3-C4-C5-C6 -178°; C5-C6-O7-C8 -158°; C6-O7-C8-C9 -150°  9.13

O=C/C=C\C=C\Oc1ccccc1

conformer  shape                                                                     ΔE (kJ/mol)
1          O1-C2-C3-C4 179°; C3-C4-C5-C6 -179°; C5-C6-O7-C8 0°; C6-O7-C8-C9 92°      0.00
2          O1-C2-C3-C4 -179°; C3-C4-C5-C6 -180°; C5-C6-O7-C8 161°; C6-O7-C8-C9 148°  0.09
3          O1-C2-C3-C4 169°; C3-C4-C5-C6 -41°; C5-C6-O7-C8 -166°; C6-O7-C8-C9 -148°  13.11
4          O1-C2-C3-C4 172°; C3-C4-C5-C6 -42°; C5-C6-O7-C8 -7°; C6-O7-C8-C9 99°      14.63
5          O1-C2-C3-C4 -171°; C3-C4-C5-C6 41°; C5-C6-O7-C8 4°; C6-O7-C8-C9 84°       14.63

O=[N+]([O-])/C=C/C=C/C1CC1

conformer  shape                                                   ΔE (kJ/mol)
1          O1-N2-C4-C5 0°; C4-C5-C6-C7 180°; C6-C7-C8-C9 12°       0.00
2          O1-N2-C4-C5 -179°; C4-C5-C6-C7 -180°; C6-C7-C8-C9 -36°  0.18
3          O1-N2-C4-C5 0°; C4-C5-C6-C7 28°; C6-C7-C8-C9 -144°      6.88
4          O1-N2-C4-C5 180°; C4-C5-C6-C7 28°; C6-C7-C8-C9 -25°     14.34

O=[N+]([O-])/C=C\C=C/C1CC1

conformer  shape                                                   ΔE (kJ/mol)
1          O1-N2-C4-C5 180°; C4-C5-C6-C7 -178°; C6-C7-C8-C9 -131°  0.00
2          O1-N2-C4-C5 -2°; C4-C5-C6-C7 177°; C6-C7-C8-C9 78°      0.16
3          O1-N2-C4-C5 179°; C4-C5-C6-C7 -179°; C6-C7-C8-C9 -37°   6.25
4          O1-N2-C4-C5 141°; C4-C5-C6-C7 -46°; C6-C7-C8-C9 129°    7.41
5          O1-N2-C4-C5 34°; C4-C5-C6-C7 43°; C6-C7-C8-C9 48°       14.74

O=[N+]([O-])/C=C\C=C\C1CC1

conformer  shape                                                ΔE (kJ/mol)
1          O1-N2-C4-C5 180°; C4-C5-C6-C7 179°; C6-C7-C8-C9 69°  0.00
2          O1-N2-C4-C5 -140°; C4-C5-C6-C7 44°; C6-C7-C8-C9 88°  25.61
3          O1-N2-C4-C5 3°; C4-C5-C6-C7 28°; C6-C7-C8-C9 -79°    27.61